**Isomers (computed, isolated molecules, 298.15 K)**

C3H7NO (±0.6 kJ/mol):

| isomer | enthalpy above the lowest of these (kJ/mol) |
| --- | --- |
| N/C=C/CO | 3 |
| N/C=C\CO | 0 |

C9H13NO2 (±2 kJ/mol):

| isomer | enthalpy above the lowest of these (kJ/mol) |
| --- | --- |
| C=C[C@@H]1C[C@@H](C(N)=O)CCC1=O | 42 |
| COC[C@@H]1CC[C@@H](CC#N)C1=O | 118 |
| C=C(C)[C@@H]1CC[C@H](C(N)=O)C1=O | 28 |
| NC(=O)[C@@H]1CC[C@H](C2CC2)C1=O | 66 |
| C=C[C@@H]1C(=O)NC(=O)[C@H]1C(C)C | 0 |
| C=C[C@@H]1CCC(=O)[C@@H](C(N)=O)C1 | 33 |

C9H10O (±1.9 kJ/mol):

| isomer | enthalpy above the lowest of these (kJ/mol) |
| --- | --- |
| Cc1cccc(C=O)c1C | 0 |
| Cc1cccc(C)c1C=O | 6 |
| C#Cc1cocc1C(C)C | 214 |
| C=Cc1c(C)cccc1O | 36 |
| COc1cccc2c1CC2 | 140 |
| C=Cc1cocc1C1CC1 | 199 |
| c1ccc2c(c1)CCCO2 | 6 |
| Cc1ccccc1CC=O | 12 |

C6H11NS (±0.8 kJ/mol):

| isomer | enthalpy above the lowest of these (kJ/mol) |
| --- | --- |
| C1C[C@@H]2CNC[C@H]2S1 | 42 |
| C1C[C@@H]2CNC[C@@H]2S1 | 0 |

C13H22 (±1 kJ/mol):

| isomer | enthalpy above the lowest of these (kJ/mol) |
| --- | --- |
| C=C(C)[C@H]1CC[C@@H](C2CCC2)CC1 | 20 |
| C=C(C)[C@H]1CC[C@H](C2CCC2)CC1 | 0 |

C12H13NO2 (±3 kJ/mol):

| isomer | enthalpy above the lowest of these (kJ/mol) |
| --- | --- |
| C#CC[C@@H](Cc1ccc(N)cc1)C(=O)O | 149 |
| N#CCC[C@@H](CC=O)Oc1ccccc1 | 137 |
| COCC[C@@H](C=O)c1ccc(C#N)cc1 | 154 |
| CC(=O)OC[C@@H](C#N)c1ccc(C)cc1 | 39 |
| COc1ccc(C[C@@H](C=O)CC#N)cc1 | 143 |
| COc1ccc(C[C@@H](C#N)C(C)=O)cc1 | 122 |
| N#CC[C@@H](CCc1ccccc1)C(=O)O | 15 |
| CCC[C@@H](C(=O)O)c1ccc(C#N)cc1 | 8 |
| COC[C@@H](CC=O)c1ccc(C#N)cc1 | 156 |
| Cc1ccc([C@@H](CCC#N)C(=O)O)cc1 | 0 |
| COc1ccc([C@@H](C=O)CCC#N)cc1 | 139 |
| COC(=O)C[C@@H](C#N)Cc1ccccc1 | 53 |

C10H15FN2O2 (±3 kJ/mol):

| isomer | enthalpy above the lowest of these (kJ/mol) |
| --- | --- |
| CN(C)COc1ccnc(F)c1CCO | 0 |
| CC(C)(C)c1nc(F)ccc1OCNO | 97 |

C5H9FN2O (±1.7 kJ/mol):

| isomer | enthalpy above the lowest of these (kJ/mol) |
| --- | --- |
| CC(=O)N[N@@]1C[C@@H]1CF | 210 |
| CC(=O)NC(=N)CCF | 0 |
| CC(=O)N[C@@H]1N[C@H]1CF | 106 |